Reaction enthalpies from bond strengths (calculated, gas phase, 298.15 K, bond dissociation enthalpies in kJ/mol, ±2 kJ/mol)

CC(=O)Oc1cccc(NC(=O)CS(C)(=O)=O)c1 + O (water) → CC(=O)O (acetic acid) + CS(=O)(=O)CC(=O)Nc1cccc(O)c1: ΔH -11.6 kJ/mol
  broken: C-O in CC(=O)Oc1cccc(NC(=O)CS(C)(=O)=O)c1 322.6, O-H in O (water) 496.4
  formed: C-O in CC(=O)O (acetic acid) 457.5, O-H in CS(=O)(=O)CC(=O)Nc1cccc(O)c1 373.1

COCCCCS(C)(=O)=O + S (hydrogen sulfide) → COCS + CCCS(C)(=O)=O: ΔH 17.1 kJ/mol
  broken: C-C in COCCCCS(C)(=O)=O 365.5, S-H in S (hydrogen sulfide) 380.5
  formed: C-S in COCS 302.8, C-H in CCCS(C)(=O)=O 426.1

C#CCOC(=O)CCc1ccccc1 + Br (hydrogen bromide) → BrCc1ccccc1 + C#CCOC(C)=O: ΔH 18.9 kJ/mol
  broken: C-C in C#CCOC(=O)CCc1ccccc1 311.4, Br-H in Br (hydrogen bromide) 364.7
  formed: C-Br in BrCc1ccccc1 244.8, C-H in C#CCOC(C)=O 412.4

CC(C)c1cc(C(C)(C)C)no1 + BrBr (bromine) → CC(C)Br + CC(C)(C)c1cc(Br)on1: ΔH -0.1 kJ/mol
  broken: C-C in CC(C)c1cc(C(C)(C)C)no1 457.9, Br-Br in BrBr (bromine) 192.5
  formed: C-Br in CC(C)Br 297.8, C-Br in CC(C)(C)c1cc(Br)on1 352.7